Heats of reaction (calculated, isolated molecules, 298.15 K, ±2 kJ/mol)

reaction	ΔH (kJ/mol)
COCCCN=O + C -> CCCN=O + COC	23.9
COCCCN=O + C -> CCCOC + CN=O	16.0